## Computed bond strengths of C=CCOCC#N (isolated molecules, 298.15 K, machine-learned potential, ±0.019 eV)

bond: radicals formed; bond dissociation enthalpy (eV)
- C-C: [CH2]OCC=C + [C]#N; 4.966
- C-H: [CH]=CCOCC#N + [H] (hydrogen atom); 4.843
- C-H: C=[C]COCC#N + [H] (hydrogen atom); 4.745
- C-C: [CH]=C (vinyl radical) + [CH2]OCC#N; 4.297
- C-H: C=CCO[CH]C#N + [H] (hydrogen atom); 3.844
- C-H: C=C[CH]OCC#N + [H] (hydrogen atom); 3.612
- C-O: C=CC[O] + [CH2]C#N; 3.302
- C-O: [CH2]C=C (allyl radical) + N#CC[O]; 3.196